**Computed enthalpies of isomers (gas phase, 298.15 K)**

C9H14O (±0.2 kcal/mol):

isomer,enthalpy above the lowest of these (kcal/mol)
C#C[C@@H]1CC[C@@H](COC)C1,0.0
C#C[C@@H]1CC[C@H](COC)C1,0.4

C11H7Cl2N3 (±0.3 kcal/mol):

isomer,enthalpy above the lowest of these (kcal/mol)
Clc1ccc(/N=C/c2cccc(Cl)n2)cn1,0.0
Clc1ccc(/N=C\c2cccc(Cl)n2)cn1,5.3

C8H11N3O (±0.5 kcal/mol):

isomer,enthalpy above the lowest of these (kcal/mol)
CNC(=O)Nc1ccc(N)cc1,0.0
NCC(=O)Nc1cccc(N)c1,2.3
CC(=O)Nc1cc(C2CC2)[nH]n1,33.6
CC(=O)c1ccc(N(C)C)nn1,44.0

C9H11N (±0.2 kcal/mol):

isomer,enthalpy above the lowest of these (kcal/mol)
C#C[C@H]1C=C[C@@H](CN)C=C1,0.0
C#C[C@H]1C=C[C@H](CN)C=C1,0.4

C7H11NOS (±0.5 kcal/mol):

isomer,enthalpy above the lowest of these (kcal/mol)
CC(C)(C)c1coc(S)n1,0.0
COc1nc(C(C)C)cs1,0.7
C=CCC(=S)CNC(C)=O,10.8
O=C1N[C@@H](S)[C@@H]1C1CCC1,19.3
CSc1ccc(N(C)C)o1,20.9
CC#CCN(C=O)CSC,33.8

C9H11F3OS (±0.2 kcal/mol):

isomer,enthalpy above the lowest of these (kcal/mol)
C=CC[C@@H](C=C)S/C=C\OC(F)(F)F,0.0
C=CC[C@@H](C=C)S/C=C/OC(F)(F)F,0.5

C10H8ClF3N2 (±0.7 kcal/mol):

isomer,enthalpy above the lowest of these (kcal/mol)
CCc1cc2[nH]cnc2c(C(F)(F)F)c1Cl,0.0
N#C[C@@](N)(Cc1ccc(Cl)cc1)C(F)(F)F,10.5

C11H18S2 (±0.2 kcal/mol):

isomer,enthalpy above the lowest of these (kcal/mol)
C1C[C@@H]2CCC[C@@]23CSCS[C@@H]3C1,0.0
C1C[C@@H]2CCC[C@@]23CSCS[C@H]3C1,0.7
C1C[C@@H]2CCC[C@]23CSCS[C@@H]3C1,2.1
C1C[C@@H]2CCC[C@]23CSCS[C@H]3C1,14.9